**Bond dissociation enthalpies of CC(=O)c1ccc2ccc(C)cc2n1, computed (gas phase, 298.15 K, ±0.6 kcal/mol)**

bond	radicals formed	bond dissociation enthalpy (kcal/mol)
C-C	[CH3] + Cc1ccc2ccc([C]=O)nc2c1	88.6
C-C	C[C]=O + Cc1ccc2cc[c]nc2c1	93.2
C-C	CC(=O)c1ccc2cc[c]cc2n1 + [CH3]	104.0
C-H	[CH2]C(=O)c1ccc2ccc(C)cc2n1 + [H]	95.6
C-H	CC(=O)c1[c]cc2ccc(C)cc2n1 + [H]	115.2
C-H	CC(=O)c1c[c]c2ccc(C)cc2n1 + [H]	112.3
C-H	CC(=O)c1ccc2[c]cc(C)cc2n1 + [H]	112.9
C-H	CC(=O)c1ccc2c[c]c(C)cc2n1 + [H]	112.8
C-H	[CH2]c1ccc2ccc(C(C)=O)nc2c1 + [H]	89.3
C-H	CC(=O)c1ccc2ccc(C)[c]c2n1 + [H]	114.9